Bond lengths and angles (calculated, gas phase, atoms numbered as in the SMILES, hydrogens last):

C#CC[C@@H]1C(=O)NC(=O)[C@H]1OC(C)=O

bond,length (Å)
C1#C2,1.205
C2-C3,1.461
C3-C4,1.529
C4-C5,1.523
C5=O6,1.203
C5-N7,1.382
N7-C8,1.380
C8=O9,1.201
C8-C10,1.530
C10-O11,1.420
O11-C12,1.354
C12-C13,1.495
C12=O14,1.203
C10-C4,1.527

angle,value (degrees)
C1-C2-C3,177.2
C2-C3-C4,112.0
C3-C4-C5,111.4
C3-C4-C10,115.6
C5-C4-C10,103.9
C4-C5-O6,126.7
C4-C5-N7,107.8
O6-C5-N7,125.5
C5-N7-C8,114.5
N7-C8-O9,126.5
N7-C8-C10,106.3
O9-C8-C10,127.1
C8-C10-O11,112.8
C8-C10-C4,105.2

C#CC[C@@H]1C(=O)NC(=O)[C@@H]1SC

bond,length (Å)
C1#C2,1.205
C2-C3,1.460
C3-C4,1.524
C4-C5,1.522
C5=O6,1.203
C5-N7,1.383
N7-C8,1.385
C8=O9,1.205
C8-C10,1.520
C10-S11,1.818
S11-C12,1.801
C10-C4,1.535

angle,value (degrees)
C1-C2-C3,178.1
C2-C3-C4,111.4
C3-C4-C5,112.6
C3-C4-C10,118.7
C5-C4-C10,103.8
C4-C5-O6,127.5
C4-C5-N7,106.7
O6-C5-N7,125.7
C5-N7-C8,114.1
N7-C8-O9,125.2
N7-C8-C10,107.0
O9-C8-C10,127.8
C8-C10-S11,107.5
C8-C10-C4,103.5

C#CC[C@@H]1C(=O)NC(=O)[C@@H]1c1ccc(C)cc1

bond,length (Å)
C1#C2,1.205
C2-C3,1.461
C3-C4,1.523
C4-C5,1.520
C5=O6,1.204
C5-N7,1.384
N7-C8,1.388
C8=O9,1.202
C8-C10,1.526
C10-C11,1.512
C11:C12,1.396
C12:C13,1.388
C13:C14,1.396
C14-C15,1.502
C14:C16,1.392
C16:C17,1.391
C10-C4,1.546
C17:C11,1.391

angle,value (degrees)
C1-C2-C3,178.0
C2-C3-C4,111.2
C3-C4-C5,112.9
C3-C4-C10,117.9
C5-C4-C10,104.2
C4-C5-O6,127.8
C4-C5-N7,106.7
O6-C5-N7,125.5
C5-N7-C8,114.3
N7-C8-O9,124.9
N7-C8-C10,107.1
O9-C8-C10,128.0
C8-C10-C11,109.9
C8-C10-C4,103.1